# Geometry and vibrations of NC(=O)c1nnn(/C(=N\O)C(=O)O)c1C(F)(F)F, C6H4F3N5O4 (computed, isolated molecules, Å, at the energy minimum)

Frequencies (harmonic, cm-1): 21, 40, 46, 62, 71, 99, 124, 140, 168, 178, 227, 268, 278, 312, 320, 338, 368, 428, 437, 480, 489, 538, 553, 558, 593, 599, 639, 652, 684, 705, 718, 762, 765, 795, 806, 1029, 1050, 1062, 1098, 1107, 1175, 1203, 1234, 1242, 1293, 1318, 1328, 1390, 1428, 1465, 1508, 1607, 1648, 1690, 1774, 1814, 3600, 3745, 3772, 3815
Zero-point energy: 344.9 kJ/mol
Entropy at 298.15 K (vibrations below 60 cm^-1 counted as 60): 545.8 J/(mol K)
Rotational constants (GHz): 0.677, 0.335, 0.290

22
C6H4F3N5O4
C -0.5309 -0.0548 -0.2132
O -3.2183 -1.3143 -0.5382
O 2.5316 2.9757 1.1486
H 2.3361 3.5992 1.8599
H -3.2194 -3.7115 0.2690
N -2.3431 -3.2287 0.3291
O 2.6742 0.0384 -1.5976
N 2.7067 1.0545 -0.6852
C -2.2861 -1.9418 -0.0757
N 0.1074 -2.0049 0.6245
F -2.2402 1.5361 -0.0619
F -0.3991 2.1351 -1.0010
H 3.4486 0.2120 -2.1409
C -0.9460 -1.3268 0.0935
N 1.1446 -1.2342 0.6628
C 1.5780 2.0465 1.1920
N 0.7751 -0.0386 0.1493
F -1.7383 0.7992 -2.0211
H -1.5332 -3.6738 0.7209
C -1.2509 1.1089 -0.8283
C 1.7354 1.0043 0.1390
O 0.6678 2.0194 1.9746